Deprotonation enthalpies of CCCC=CC(=O)CC(=O)OC (computed, isolated molecules, 298.15 K, machine-learned potential, ±2 kJ/mol)

ion formed	atom	deprotonation enthalpy (kJ/mol)
CCCC=CC(=O)[CH-]C(=O)OC	C	1428